Bond dissociation enthalpies, computed (gas phase, 298.15 K, from a machine-learned potential, ±0.5 kcal/mol)

**C=Cc1ccc([N+](=O)[O-])cn1**

bond: radicals formed; bond dissociation enthalpy (kcal/mol)
C-C: vinyl radical ([CH]=C) + O=[N+]([O-])c1cc[c]nc1; 114.0
C-H: [CH]=Cc1ccc([N+](=O)[O-])cn1 + hydrogen atom ([H]); 111.5
C-H: C=[C]c1ccc([N+](=O)[O-])cn1 + hydrogen atom ([H]); 105.3
C-H: C=Cc1[c]cc([N+](=O)[O-])cn1 + hydrogen atom ([H]); 113.4
C-H: C=Cc1c[c]c([N+](=O)[O-])cn1 + hydrogen atom ([H]); 115.2
C-H: C=Cc1ccc([N+](=O)[O-])[c]n1 + hydrogen atom ([H]); 108.8
C-N: C=Cc1cc[c]cn1 + O=[N+][O-]; 72.8

**CC#CC(F)CC(F)F**

C-C: methyl radical ([CH3]) + [C]#CC(F)CC(F)F; 127.3
C-C: [C]#CC + F[CH]CC(F)F; 123.0
C-F: CC#C[CH]CC(F)F + fluorine atom ([F]); 100.1
C-C: CC#C[CH]F + [CH2]C(F)F; 82.6
C-C: [CH2]C(F)C#CC + F[CH]F; 97.2
C-F: CC#CC(F)C[CH]F + fluorine atom ([F]); 121.1
C-H: [CH2]C#CC(F)CC(F)F + hydrogen atom ([H]); 91.8
C-H: CC#C[C](F)CC(F)F + hydrogen atom ([H]); 88.9
C-H: CC#CC(F)[CH]C(F)F + hydrogen atom ([H]); 104.2
C-H: CC#CC(F)C[C](F)F + hydrogen atom ([H]); 102.4